Geometry, calculated (isolated molecules, Å, at the energy minimum):

18
C6H11N
H 2.1098 0.4308 -1.1831
C -0.7469 -0.7693 1.9810
H 0.8429 2.4160 -1.5906
C 0.3881 0.3719 0.0394
C -0.7195 1.1832 -0.6785
H -1.6516 -0.1769 1.8281
H -1.0348 -1.7373 2.3847
H 0.8972 1.0154 0.7698
C 0.0123 -0.9172 0.6967
H 0.0460 1.3781 -2.7979
H 0.0317 -3.0210 0.6407
H -1.1417 2.0357 -0.1554
H -0.1474 -0.2468 2.7290
C 0.3440 1.4571 -1.7545
H 0.8513 -2.1457 -0.7809
C 0.3186 -2.0972 0.1573
N 1.1099 0.2951 -1.2476
H -1.5100 0.5283 -1.0381

Structure: C=C(C)[C@@H]1CCN1

17
C5H9NO2
C 0.8796 -2.1431 1.7645
C -0.3089 1.6998 0.0278
H -0.6682 1.4909 1.0310
C 0.3309 -0.7516 -0.0261
H -1.6676 2.3905 -1.6355
N -0.2058 0.8079 -1.8943
H 0.1853 2.6661 0.0054
C 0.5486 0.6046 -0.6512
H 1.5476 -2.1124 2.6170
H -2.1166 0.8408 -0.8803
O 1.0501 -0.8878 1.0960
C -1.2864 1.4980 -1.1450
H 1.1390 -2.9623 1.0995
H -0.1514 -2.2604 2.0877
H 1.6197 0.7913 -0.7189
H -0.4967 -0.0665 -2.3144
O -0.3993 -1.6058 -0.4635

Structure: COC(=O)[C@@H]1CCN1

25
C10H13NO
H -0.3181 -1.8050 -3.1780
H -0.3367 0.1204 -1.9721
C -0.2445 0.3361 -0.9151
C 0.1596 -0.6722 -0.0287
H 1.8227 -1.2559 -2.0884
H 0.1327 -3.5169 -3.1097
C 0.2633 -0.3467 1.3161
C -0.4072 1.9225 0.8894
C 1.3464 -2.1792 -1.7700
H 0.4353 3.3951 2.9570
H 2.0910 -2.9672 -1.6999
N -0.6388 -2.7487 -1.2451
H -1.5236 -2.2614 -1.1924
H -0.8406 4.5972 2.6669
H 0.0824 1.1484 2.8415
C 0.4582 -2.0641 -0.5041
C -0.0130 0.9388 1.7876
H 0.5677 -1.1088 2.0221
C 0.0758 -2.5945 -2.5342
O -0.6971 3.2069 1.2284
H -1.2736 2.9601 3.2064
C -0.5837 3.5458 2.5964
C -0.5253 1.6130 -0.4686
H 0.8008 -2.6559 0.3459
H -0.8336 2.3920 -1.1511

Structure: COc1ccc([C@@H]2CCN2)cc1

21
C9H10ClN
C 0.8273 0.5640 -2.6575
H -2.5163 0.1371 2.7951
C -0.1580 0.6312 -1.6794
H -1.8723 -1.7046 1.3965
C -0.0238 -0.0572 -0.4752
C -1.0654 0.0796 0.5929
H -0.9859 -0.2696 3.6111
C -1.4473 -0.0424 2.6526
H -1.0426 1.2292 -1.8586
C 1.1150 -0.8328 -0.2659
H -2.0333 0.3111 0.1333
H 0.2614 1.1432 1.9656
C 2.1062 -0.9160 -1.2363
H -1.2749 2.0218 1.7393
H 1.2095 -1.3792 0.6619
C 1.9538 -0.2119 -2.4234
H 0.7257 1.0987 -3.5901
N -1.1504 -1.0198 1.5796
Cl 3.1871 -0.3080 -3.6373
H 2.9890 -1.5184 -1.0800
C -0.8047 1.0440 1.7758

Structure: Clc1ccc([C@@H]2CCN2)cc1

14
C4H6F3N
N -0.2517 0.8786 0.8444
H -2.3312 0.2683 0.8855
H 1.3018 -0.6232 0.6372
H 0.1767 1.2096 1.6970
H -0.6374 -1.9788 -0.1045
H -1.2621 -0.6999 1.9285
H -1.1923 -0.6363 -1.1357
C -1.3264 -0.1308 0.9990
C -0.7252 -0.9019 -0.1922
F 1.8808 -0.4185 -1.8222
C 1.2450 0.5321 -1.1203
F 2.1635 1.4249 -0.7309
C 0.5461 -0.0759 0.0675
F 0.4124 1.1518 -1.9535

Structure: FC(F)(F)[C@@H]1CCN1

15
C4H6F3NO
F -0.1248 2.8524 0.6583
H 0.0792 -2.9041 -0.0693
N -0.1945 -1.1188 1.1251
C -0.8758 2.1277 -0.1844
F -2.0351 2.7425 -0.3292
H -0.4567 -0.9370 -1.5049
H 1.5977 -2.1290 0.4416
C 0.0747 0.0611 0.3448
C 0.4119 -0.8141 -0.8654
H 0.1189 -1.1085 2.0849
O -1.0973 0.8873 0.2560
F -0.2374 2.1474 -1.3649
H 1.2814 -0.5350 -1.4500
C 0.5582 -1.9560 0.1600
H 0.8996 0.6839 0.6973

Structure: FC(F)(F)O[C@@H]1CCN1